Calculated enthalpies of homolysis of CC(=O)NCC=CCS (gas phase, 298.15 K, ±2 kJ/mol)

bond	radicals formed	enthalpy of homolysis (kJ/mol)
C-C	[CH3] (methyl radical) + O=[C]NCC=CCS	370.9
C-N	C[C]=O (acetyl radical) + [NH]CC=CCS	405.9
C-N	CC([NH])=O + [CH2]C=CCS	337.8
C-C	[CH2]NC(C)=O + [CH]=CCS	398.0
C-C	[CH]=CCNC(C)=O + [CH2]S	400.1
C-S	[CH2]C=CCNC(C)=O + [SH] (sulfanyl radical)	255.6
C-H	[CH2]C(=O)NCC=CCS + [H] (hydrogen atom)	413.4
N-H	CC(=O)[N]CC=CCS + [H] (hydrogen atom)	454.0
C-H	CC(=O)N[CH]C=CCS + [H] (hydrogen atom)	335.3
C-H	CC(=O)NC[C]=CCS + [H] (hydrogen atom)	460.7
C-H	CC(=O)NCC=[C]CS + [H] (hydrogen atom)	454.6
C-H	CC(=O)NCC=C[CH]S + [H] (hydrogen atom)	348.5
S-H	CC(=O)NCC=CC[S] + [H] (hydrogen atom)	367.8